# Tautomeric equilibria (calculated, isolated molecules, 298.15 K, ±2 kJ/mol)

| tautomer A | tautomer B | ΔH (A to B) (kJ/mol) | ΔG (A to B) (kJ/mol) |
| --- | --- | --- | --- |
| C=CCC(=O)OCC1CC1 | C=CC=C(O)OCC1CC1 | 82.2 | 82.4 |
| C=CCC(=O)OCC=O | C=CC=C(O)OC=CO | 120.0 | 119.8 |
| C=CCC(=O)OCC=O | C=CC=C(O)OCC=O | 86.4 | 90.0 |
| C=CCC(=O)OCC=O | C=CCC(=O)OC=CO | 28.6 | 27.6 |
| C=CCC(=O)OCCN | C=CC=C(O)OCCN | 74.7 | 80.8 |
| C=CCC(=O)OCCO | C=CC=C(O)OCCO | 83.4 | 82.1 |
| C=CCC(=O)OCCl | C=CC=C(O)OCCl | 81.9 | 83.5 |
| C=CCC(=O)OCN | C=CC=C(O)OCN | 97.5 | 100.0 |
| C=CCC(=O)OCNC(C)=O | C=CCC(=O)OCN=C(C)O | 56.1 | 62.2 |
| C=CCC(=O)OCNC(C)=O | C=CC=C(O)OCNC(C)=O | 80.5 | 85.6 |
| C=CCC(=O)OCNC(C)=O | C=CC=C(O)OCNC(=C)O | 188.7 | 192.2 |
| C=CCC(=O)OCNC(C)=O | C=CC=C(O)OCN=C(C)O | 146.0 | 150.3 |
| C=CCC(=O)OCO | C=CC=C(O)OCO | 92.7 | 94.0 |
| C=CCC(=O)OCOC(C)=O | C=CC=C(O)OCOC(=C)O | 195.5 | 201.4 |
| C=CCC(=O)OCOC(C)=O | C=CCC(=O)OCOC(=C)O | 104.1 | 110.0 |
| C=CCC(=O)OCOC(C)=O | C=CC=C(O)OCOC(C)=O | 75.6 | 80.8 |
| C=CCC(=O)OCS(C)(=O)=O | C=CC=C(O)OCS(C)(=O)=O | 75.1 | 78.2 |
| C=CCCOC(=O)CC(C)=O | C=CCCOC(=O)C=C(C)O | -12.2 | -7.8 |
| C=CCCOC(=O)CC(C)=O | C=CCCOC(O)=CC(=C)O | 122.2 | 125.5 |
| C=CCCOC(=O)CC(C)=O | C=CCCOC(=O)CC(=C)O | 42.0 | 46.6 |
| C=CCCOC(=O)CC1CO1 | C=CCCOC(O)=CC1CO1 | 91.7 | 92.2 |